## Calculated reaction enthalpies from bond strengths (isolated molecules, 298.15 K, bond dissociation enthalpies in kcal/mol, from a machine-learned potential, ±0.5 kcal/mol)

NC(=O)CNC(=O)CON=O + methane, C -> CCON=O + NC(=O)CNC=O: ΔH 6.9 kcal/mol
  broken: C-C in NC(=O)CNC(=O)CON=O 86.0, C-H in methane, C 104.7
  formed: C-C in CCON=O 88.6, C-H in NC(=O)CNC=O 95.2